Reaction enthalpies from bond strengths, computed (gas phase, 298.15 K, bond dissociation enthalpies in kcal/mol, ±0.6 kcal/mol)

N=C(Cc1ccncc1)c1ccc([N+](=O)[O-])cc1 + N (ammonia) → NCc1ccncc1 + N=Cc1ccc([N+](=O)[O-])cc1
Broken: C-C in N=C(Cc1ccncc1)c1ccc([N+](=O)[O-])cc1 76.7, N-H in N (ammonia) 107.2
Formed: C-N in NCc1ccncc1 74.1, C-H in N=Cc1ccc([N+](=O)[O-])cc1 96.6
ΔH = 183.9 - 170.7 = 13.2 kcal/mol

O=C(OO)c1ccccc1 (peroxycarboxybenzene) + C (methane) → Cc1ccc(C(=O)OO)cc1 + [H][H] (hydrogen)
Broken: C-H in O=C(OO)c1ccccc1 (peroxycarboxybenzene) 113.0, C-H in C (methane) 104.7
Formed: C-C in Cc1ccc(C(=O)OO)cc1 104.1, H-H in [H][H] (hydrogen) 104.1
ΔH = 217.7 - 208.2 = 9.5 kcal/mol